# Proton affinity by substituent, calculated (gas phase, 298.15 K, from a machine-learned potential, ±2 kJ/mol)

| substituent | molecule | product | proton affinity (kJ/mol) |
| --- | --- | --- | --- |
| fluoro | COCNS(=O)(=O)c1cccc(F)c1 | COCNS(=O)(=[OH+])c1cccc(F)c1 | 833 |
| bromo | COCNS(=O)(=O)c1cccc(Br)c1 | COCNS(=O)(=[OH+])c1cccc(Br)c1 | 834 |
| chloro | COCNS(=O)(=O)c1cccc(Cl)c1 | COCNS(=O)(=[OH+])c1cccc(Cl)c1 | 836 |
| carboxy | COCNS(=O)(=O)c1cccc(C(=O)O)c1 | COCNS(=O)(=[OH+])c1cccc(C(=O)O)c1 | 839 |
| formyl | COCNS(=O)(=O)c1cccc(C=O)c1 | COCNS(=O)(=[OH+])c1cccc(C=O)c1 | 839 |
| carbamoyl | COCNS(=O)(=O)c1cccc(C(N)=O)c1 | COCNS(=O)(=[OH+])c1cccc(C(N)=O)c1 | 846 |
| H | COCNS(=O)(=O)c1ccccc1 | COCNS(=O)(=[OH+])c1ccccc1 | 847 |
| methoxycarbonyl | COCNS(=O)(=O)c1cccc(C(=O)OC)c1 | COCNS(=O)(=[OH+])c1cccc(C(=O)OC)c1 | 848 |
| methyl | COCNS(=O)(=O)c1cccc(C)c1 | COCNS(=O)(=[OH+])c1cccc(C)c1 | 852 |
| vinyl | C=Cc1cccc(S(=O)(=O)NCOC)c1 | C=Cc1cccc(S(=O)(=[OH+])NCOC)c1 | 853 |
| methoxy | COCNS(=O)(=O)c1cccc(OC)c1 | COCNS(=O)(=[OH+])c1cccc(OC)c1 | 856 |
| cyclopropyl | COCNS(=O)(=O)c1cccc(C2CC2)c1 | COCNS(=O)(=[OH+])c1cccc(C2CC2)c1 | 858 |